A relaxed molecule, calculated positions (bohr). Atoms in the order of the SMILES, hydrogens last

O=C1N[C@H]([SiH3])[C@@H]1CCl

atom x y z
O1 -2.115 5.138 0.618
C2 -0.887 3.345 -0.044
N3 -0.514 2.193 -2.321
C4 1.189 0.194 -1.365
Si5 0.127 -3.128 -2.131
C6 0.805 1.389 1.306
C7 -0.590 -0.086 3.297
Cl8 1.253 -2.716 4.345
H9 -1.120 2.638 -4.067
H10 3.129 0.466 -2.020
H11 -0.339 -3.165 -4.887
H12 -2.249 -3.744 -0.818
H13 2.118 -4.967 -1.512
H14 2.525 2.209 2.074
H15 -2.358 -0.848 2.586
H16 -0.970 1.089 4.935

Double bond: O1=C2

Angles: O1–C2–N3 133°, O1–C2–C6 135°, N3–C2–C6 91°, C2–N3–C4 96°, N3–C4–Si5 114°, N3–C4–C6 87°, Si5–C4–C6 122°, C2–C6–C4 86°, C2–C6–C7 113°, C4–C6–C7 119°, C6–C7–Cl8 111°

C4 [C@H]: H10, Si5, C6 anticlockwise seen from N3